## Conformers of C#CCC(=O)/C(N)=C\C=C (calculated, isolated molecules, atoms numbered as in the SMILES, hydrogens last, ±0.1 kcal/mol)

| conformer | shape | relative energy (kcal/mol) |
| --- | --- | --- |
| 1 | C2-C3-C4-O5 -105°; C3-C4-C6-N7 -12°; C4-C6-N7-H14 -176°; C6-C8-C9-C10 -180° | 0.00 |
| 2 | C2-C3-C4-O5 91°; C3-C4-C6-N7 -163°; C4-C6-N7-H14 -19°; C6-C8-C9-C10 -175° | 0.05 |
| 3 | C2-C3-C4-O5 -115°; C3-C4-C6-N7 -170°; C4-C6-N7-H14 -156°; C6-C8-C9-C10 178° | 0.32 |
| 4 | C2-C3-C4-O5 10°; C3-C4-C6-N7 168°; C4-C6-N7-H14 154°; C6-C8-C9-C10 179° | 0.94 |